Effects of one substituent, computed (gas phase, 298.15 K, ±0.5 kcal/mol):

Bond dissociation enthalpy:

substituent,molecule,product,bond dissociation enthalpy (kcal/mol)
aminomethyl,NCc1cocc1O,NCc1co[c]c1O + [H],121.1
methoxycarbonyl,COC(=O)c1cocc1O,COC(=O)c1co[c]c1O + [H],122.3
ethyl,CCc1cocc1O,CCc1co[c]c1O + [H],120.4
nitro,O=[N+]([O-])c1cocc1O,O=[N+]([O-])c1co[c]c1O + [H],122.8
phenyl,Oc1cocc1-c1ccccc1,Oc1[c]occ1-c1ccccc1 + [H],121.4

substituent,molecule,product,bond dissociation enthalpy (kcal/mol)
H,3-chloropyridine (Clc1cccnc1),Clc1c[c]cnc1 + [H],113.2
cyano,N#Cc1ncccc1Cl,N#Cc1nc[c]cc1Cl + [H],113.8
methyl,Cc1ncccc1Cl,Cc1nc[c]cc1Cl + [H],113.4
acetamido,CC(=O)Nc1ncccc1Cl,CC(=O)Nc1nc[c]cc1Cl + [H],114.7
tert-butyl,CC(C)(C)c1ncccc1Cl,CC(C)(C)c1nc[c]cc1Cl + [H],113.4

Proton affinity:

substituent,molecule,product,proton affinity (kcal/mol)
hydroxymethyl,C=COCC(=C)CO,C=C[OH+]CC(=C)CO,202.3
4-methoxyphenyl,C=COCC(=C)c1ccc(OC)cc1,C=C[OH+]CC(=C)c1ccc(OC)cc1,196.4
4-chlorophenyl,C=COCC(=C)c1ccc(Cl)cc1,C=C[OH+]CC(=C)c1ccc(Cl)cc1,190.8
methoxymethyl,C=COCC(=C)COC,C=C[OH+]CC(=C)COC,206.0
4-fluorophenyl,C=COCC(=C)c1ccc(F)cc1,C=C[OH+]CC(=C)c1ccc(F)cc1,191.1